Isomers (calculated, isolated molecules, 298.15 K, machine-learned potential, ±0.8 kJ/mol):

C7H12OS

| isomer | enthalpy above the lowest of these (kJ/mol) |
| --- | --- |
| C=C[C@H]1CO[C@@H](SC)C1 | 0 |
| C=C[C@H]1CO[C@H](SC)C1 | 2 |

C4H3F3N2O5

| isomer | enthalpy above the lowest of these (kJ/mol) |
| --- | --- |
| O=C(COC(F)(F)F)O/N=C/[N+](=O)[O-] | 0 |
| O=C(COC(F)(F)F)O/N=C\[N+](=O)[O-] | 7 |

C5H10ClNO

| isomer | enthalpy above the lowest of these (kJ/mol) |
| --- | --- |
| CN(C)[C@H]1C[C@]1(O)Cl | 0 |
| CN(C)[C@H]1C[C@@]1(O)Cl | 3 |